# Proton affinities (calculated, isolated molecules, 298.15 K, machine-learned potential, ±0.5 kcal/mol)

## N#CC(Br)CF

{"ion_formed": "[NH+]#CC(Br)CF", "atom": "N", "proton_affinity_kcal_per_mol": 181.3}

## C=CCN=CCC(C)=O

{"ion_formed": "C=CC[NH+]=CCC(C)=O", "atom": "N", "proton_affinity_kcal_per_mol": 230.4}

## CC(C)C(N)C(=O)NCCc1ccccc1

{"ion_formed": "CC(C)C([NH3+])C(=O)NCCc1ccccc1", "atom": "N", "proton_affinity_kcal_per_mol": 231.9}
{"ion_formed": "CC(C)C(N)C(=[OH+])NCCc1ccccc1", "atom": "O", "proton_affinity_kcal_per_mol": 228.6}

## CC(C)C1CCC(C=NO)CCC1C(=O)Cc1ncns1

{"ion_formed": "CC(C)C1CCC(C=NO)CCC1C(=O)Cc1[nH+]cns1", "atom": "N", "proton_affinity_kcal_per_mol": 218.5}
{"ion_formed": "CC(C)C1CCC(C=NO)CCC1C(=O)Cc1nc[nH+]s1", "atom": "N", "proton_affinity_kcal_per_mol": 216.6}
{"ion_formed": "CC(C)C1CCC(C=[NH+]O)CCC1C(=O)Cc1ncns1", "atom": "N", "proton_affinity_kcal_per_mol": 214.5}
{"ion_formed": "CC(C)C1CCC(C=N[OH2+])CCC1C(=O)Cc1ncns1", "atom": "O", "proton_affinity_kcal_per_mol": 184.3}

## NNC1OCNC1C=O

{"ion_formed": "NNC1OC[NH2+]C1C=O", "atom": "N", "proton_affinity_kcal_per_mol": 221.9}
{"ion_formed": "[NH3+]NC1OCNC1C=O", "atom": "N", "proton_affinity_kcal_per_mol": 218.8}
{"ion_formed": "N[NH2+]C1OCNC1C=O", "atom": "N", "proton_affinity_kcal_per_mol": 216.9}

## CCC(=O)OC

{"ion_formed": "CCC(=[OH+])OC", "atom": "O", "proton_affinity_kcal_per_mol": 197.2}
{"ion_formed": "CCC(=O)[OH+]C", "atom": "O", "proton_affinity_kcal_per_mol": 179.1}

## NCCOc1cccc(O)c1

{"ion_formed": "[NH3+]CCOc1cccc(O)c1", "atom": "N", "proton_affinity_kcal_per_mol": 221.0}
{"ion_formed": "NCCOc1cccc([OH2+])c1", "atom": "O", "proton_affinity_kcal_per_mol": 181.1}

## NCc1ccc2ccc(CO)cc2n1

{"ion_formed": "NCc1ccc2ccc(CO)cc2[nH+]1", "atom": "N", "proton_affinity_kcal_per_mol": 241.2}
{"ion_formed": "[NH3+]Cc1ccc2ccc(CO)cc2n1", "atom": "N", "proton_affinity_kcal_per_mol": 232.1}
{"ion_formed": "NCc1ccc2ccc(C[OH2+])cc2n1", "atom": "O", "proton_affinity_kcal_per_mol": 193.2}